# Acidities of CN(C)c1ccncc1S (computed, gas phase, 298.15 K, ±0.5 kcal/mol)

| ion formed | atom | deprotonation enthalpy (kcal/mol) |
| --- | --- | --- |
| CN(C)c1ccncc1[S-] | S | 336.6 |